**Proton affinities (calculated, gas phase, 298.15 K, from a machine-learned potential, ±2 kJ/mol)**

**CCC(C)(C)CC(N)=O**

ion formed: atom; proton affinity (kJ/mol)
- CCC(C)(C)CC(N)=[OH+]: O; 893.5

**CCC(C)(C)CCN**

- CCC(C)(C)CC[NH3+]: N; 928.8

**CCC(C)(C)CS**

- CCC(C)(C)C[SH2+]: S; 810.8

**CCCC(C)(C)C(=O)O**

- CCCC(C)(C)C(O)=[OH+]: O; 823.7

**CCCC(C)(C)C(C)=O**

- CCCC(C)(C)C(C)=[OH+]: O; 842.6

**CCCC(C)(C)CN**

- CCCC(C)(C)C[NH3+]: N; 933.2